## Bond dissociation enthalpies, calculated (gas phase, 298.15 K, ±0.5 kcal/mol)

### N#Cc1nsnc1Cl

| bond | radicals formed | bond dissociation enthalpy (kcal/mol) |
| --- | --- | --- |
| C-C | [C]#N + Clc1[c]nsn1 | 129.4 |
| C-Cl | N#Cc1[c]nsn1 + [Cl] | 95.7 |

### CC1CCN(Cc2ccccc2)C1

| bond | radicals formed | bond dissociation enthalpy (kcal/mol) |
| --- | --- | --- |
| C-C | [CH3] + [CH]1CCN(Cc2ccccc2)C1 | 87.4 |
| C-N | CC1CC[N]C1 + [CH2]c1ccccc1 | 66.4 |
| C-C | [CH2]N1CCC(C)C1 + [c]1ccccc1 | 94.8 |
| C-H | [CH2]C1CCN(Cc2ccccc2)C1 + [H] | 101.6 |
| C-H | C[C]1CCN(Cc2ccccc2)C1 + [H] | 95.8 |
| C-H | CC1[CH]CN(Cc2ccccc2)C1 + [H] | 97.8 |
| C-H | CC1C[CH]N(Cc2ccccc2)C1 + [H] | 91.2 |
| C-H | CC1CCN([CH]c2ccccc2)C1 + [H] | 83.5 |
| C-H | CC1CCN(Cc2[c]cccc2)C1 + [H] | 112.5 |
| C-H | CC1CCN(Cc2c[c]ccc2)C1 + [H] | 112.5 |
| C-H | CC1CCN(Cc2cc[c]cc2)C1 + [H] | 112.7 |
| C-H | CC1[CH]N(Cc2ccccc2)CC1 + [H] | 91.3 |

### N#CC(CN)CN

| bond | radicals formed | bond dissociation enthalpy (kcal/mol) |
| --- | --- | --- |
| C-C | [C]#N + NC[CH]CN | 121.4 |
| C-C | N#C[CH]CN + [CH2]N | 75.7 |
| C-N | [CH2]C(C#N)CN + [NH2] | 87.3 |
| C-H | N#C[C](CN)CN + [H] | 91.9 |
| C-H | N#CC([CH]N)CN + [H] | 91.7 |
| N-H | N#CC(C[NH])CN + [H] | 100.4 |

### COCC(=O)CC(N)=O

| bond | radicals formed | bond dissociation enthalpy (kcal/mol) |
| --- | --- | --- |
| C-O | [CH3] + NC(=O)CC(=O)C[O] | 83.9 |
| C-O | C[O] + [CH2]C(=O)CC(N)=O | 77.5 |
| C-C | [CH2]OC + NC(=O)C[C]=O | 80.0 |
| C-C | COC[C]=O + [CH2]C(N)=O | 80.9 |
| C-C | [CH2]C(=O)COC + N[C]=O | 81.0 |
| C-N | COCC(=O)C[C]=O + [NH2] | 99.5 |
| C-H | [CH2]OCC(=O)CC(N)=O + [H] | 97.0 |
| C-H | CO[CH]C(=O)CC(N)=O + [H] | 82.6 |
| C-H | COCC(=O)[CH]C(N)=O + [H] | 90.3 |
| N-H | COCC(=O)CC([NH])=O + [H] | 113.0 |

### O=C(C[SiH3])CCO

| bond | radicals formed | bond dissociation enthalpy (kcal/mol) |
| --- | --- | --- |
| C-C | O=[C]CCO + [CH2][SiH3] | 84.2 |
| C-Si | [CH2]C(=O)CCO + [SiH3] | 82.2 |
| C-C | O=[C]C[SiH3] + [CH2]CO | 86.3 |
| C-C | [CH2]C(=O)C[SiH3] + [CH2]O | 83.7 |
| C-O | [CH2]CC(=O)C[SiH3] + [OH] | 96.3 |
| C-H | O=C([CH][SiH3])CCO + [H] | 94.6 |
| Si-H | O=C(C[SiH2])CCO + [H] | 92.2 |
| C-H | O=C([CH]CO)C[SiH3] + [H] | 94.1 |
| C-H | O=C(C[SiH3])C[CH]O + [H] | 95.1 |
| O-H | [O]CCC(=O)C[SiH3] + [H] | 107.9 |

### NCc1cocc1C1CC1

| bond | radicals formed | bond dissociation enthalpy (kcal/mol) |
| --- | --- | --- |
| C-N | [NH2] + [CH2]c1cocc1C1CC1 | 74.1 |
| C-C | [CH2]N + [c]1cocc1C1CC1 | 102.4 |
| C-C | NCc1[c]coc1 + [CH]1CC1 | 119.6 |
| N-H | [NH]Cc1cocc1C1CC1 + [H] | 100.7 |
| C-H | N[CH]c1cocc1C1CC1 + [H] | 82.5 |
| C-H | NCc1[c]occ1C1CC1 + [H] | 119.2 |
| C-H | NCc1co[c]c1C1CC1 + [H] | 119.4 |
| C-H | NCc1cocc1[C]1CC1 + [H] | 98.2 |
| C-H | NCc1cocc1C1[CH]C1 + [H] | 108.8 |

### CSCc1cnoc1F

| bond | radicals formed | bond dissociation enthalpy (kcal/mol) |
| --- | --- | --- |
| C-S | [CH3] + Fc1oncc1C[S] | 75.6 |
| C-S | C[S] + [CH2]c1cnoc1F | 63.4 |
| C-C | [CH2]SC + Fc1[c]cno1 | 105.3 |
| C-F | CSCc1[c]onc1 + [F] | 129.1 |
| C-H | [CH2]SCc1cnoc1F + [H] | 94.8 |
| C-H | CS[CH]c1cnoc1F + [H] | 86.5 |
| C-H | CSCc1[c]noc1F + [H] | 116.7 |

### O=C(C=NO)c1cnc2nnsc2c1

| bond | radicals formed | bond dissociation enthalpy (kcal/mol) |
| --- | --- | --- |
| C-C | O=[C]c1cnc2nnsc2c1 + [CH]=NO | 89.6 |
| N-O | [N]=CC(=O)c1cnc2nnsc2c1 + [OH] | 62.6 |
| C-C | O=[C]C=NO + [c]1cnc2nnsc2c1 | 98.8 |
| C-H | O=C([C]=NO)c1cnc2nnsc2c1 + [H] | 104.1 |
| O-H | [O]N=CC(=O)c1cnc2nnsc2c1 + [H] | 83.7 |
| C-H | O=C(C=NO)c1[c]nc2nnsc2c1 + [H] | 107.6 |
| C-H | O=C(C=NO)c1[c]c2snnc2nc1 + [H] | 111.8 |